Computed bond lengths and angles of CN(C)CC(=O)CS (isolated molecules, atoms numbered as in the SMILES, hydrogens last)

| bond | length (Å) |
| --- | --- |
| C1-N2 | 1.454 |
| N2-C3 | 1.455 |
| N2-C4 | 1.452 |
| C4-C5 | 1.518 |
| C5=O6 | 1.210 |
| C5-C7 | 1.513 |
| C7-S8 | 1.815 |

| angle | value (degrees) |
| --- | --- |
| C1-N2-C3 | 110.1 |
| C1-N2-C4 | 110.6 |
| C3-N2-C4 | 110.3 |
| N2-C4-C5 | 112.6 |
| C4-C5-O6 | 121.0 |
| C4-C5-C7 | 117.6 |
| O6-C5-C7 | 121.3 |
| C5-C7-S8 | 112.5 |